Enthalpies of isomers (computed, gas phase, 298.15 K):

C4H5FO3 (±0.18 kcal/mol):

isomer: ΔH relative to the lowest isomer listed (kcal/mol)
O=C(O)[C@H]1O[C@@H]1CF: 0.0
O=C(O)[C@H]1O[C@H]1CF: 0.5

C13H23F2N3O2P2 (±0.3 kcal/mol):

Cc1nc([P@](C)[C@@H](CN)C(F)F)cc(NO)c1[C@H](O)P(C)C: 0.0
Cc1nc([P@](C)[C@H](CN)C(F)F)cc(NO)c1[C@H](O)P(C)C: 0.1
Cc1nc([P@](C)[C@H](CN)C(F)F)cc(NO)c1[C@@H](O)P(C)C: 0.5
Cc1nc([P@](C)[C@@H](CN)C(F)F)cc(NO)c1[C@@H](O)P(C)C: 0.8

C6H7BrO4 (±0.5 kcal/mol):

CC(=O)OC(=O)CCC(=O)Br: 0.0
CC(=O)O[C@H]1C[C@H](Br)C(=O)O1: 1.9
CC(=O)O[C@H]1C[C@H](Br)OC1=O: 5.5
COC(=O)[C@H]1C[C@H](Br)OC1=O: 6.7
COC(=O)[C@H]1C[C@@H](Br)C(=O)O1: 11.2

C14H20F3NO4 (±0.3 kcal/mol):

O=CCO[C@]1(C(F)(F)F)CCCC[C@H]2[C@@H]1CCC[C@H]2[N+](=O)[O-]: 0.0
O=CCO[C@]1(C(F)(F)F)CCCC[C@H]2[C@H]([N+](=O)[O-])CCC[C@H]21: 0.7
O=CCO[C@]1(C(F)(F)F)CCCC[C@H]2[C@@H]([N+](=O)[O-])CCC[C@H]21: 1.3
O=CCO[C@]1(C(F)(F)F)CCCC[C@H]2[C@@H]([N+](=O)[O-])CCC[C@@H]21: 2.8